Computed isomers (gas phase, 298.15 K)

C7H15N3O2 (±0.01 eV):

isomer,enthalpy above the lowest of these (eV)
C[C@H]1CCC[C@@H](NO)N1/C=N/O,0.000
C[C@H]1CCC[C@H](NO)N1/C=N/O,0.038
C[C@H]1CCC[C@@H](NO)N1/C=N\O,0.115
C[C@H]1CCC[C@H](NO)N1/C=N\O,0.202

C3HN3S (±0.014 eV):

isomer,enthalpy above the lowest of these (eV)
N#Cc1ncsn1,0.000
N#Cc1csnn1,0.772
C#Cc1nnsn1,2.116

C13H19F3O2S (±0.013 eV):

isomer,enthalpy above the lowest of these (eV)
FC(F)(F)[C@H]1CC[C@H]2CC[C@@]2(CC[C@H]2CCSO2)O1,0.000
FC(F)(F)[C@H]1CC[C@H]2CC[C@@]2(CC[C@@H]2CCSO2)O1,0.021
FC(F)(F)[C@H]1CC[C@H]2CC[C@]2(CC[C@H]2CCSO2)O1,0.603
FC(F)(F)[C@H]1CC[C@H]2CC[C@]2(CC[C@@H]2CCSO2)O1,0.604

C9H11FO (±0.02 eV):

isomer,enthalpy above the lowest of these (eV)
O[C@H](CF)Cc1ccccc1,0.000
OCC[C@H](F)c1ccccc1,0.048
OCCc1cccc(CF)c1,0.132
COCCc1cccc(F)c1,0.484
CC(=O)/C=C/C=C/C=C/CF,1.368
F[C@H](CC1CC1)c1ccco1,1.483

C9H18FN5O2S (±0.012 eV):

isomer,enthalpy above the lowest of these (eV)
COC(=O)[C@]12CNCN[C@H]1[C@H](NN)C[C@@H](F)NS2,0.000
COC(=O)[C@]12CNCN[C@H]1[C@@H](NN)C[C@H](F)NS2,0.277
COC(=O)[C@]12CNCN[C@@H]1[C@H](NN)C[C@H](F)NS2,0.285
COC(=O)[C@]12CNCN[C@H]1[C@H](NN)C[C@H](F)NS2,0.320

C7H9ClO3 (±0.009 eV):

isomer,enthalpy above the lowest of these (eV)
CC(=O)OC/C=C/C(=O)CCl,0.000
CC(=O)OC/C=C\C(=O)CCl,0.043

C12H19N4OP (±0.012 eV):

isomer,enthalpy above the lowest of these (eV)
CP(C)[C@H]1CCC[C@@H](C(=O)Nc2ccncn2)N1,0.000
CP(C)[C@H]1CCC[C@H](C(=O)Nc2ccncn2)N1,0.115

C4H5F3N2O2 (±0.009 eV):

isomer,enthalpy above the lowest of these (eV)
NC(=O)/C(CC(F)(F)F)=N/O,0.000
NC(=O)/C(CC(F)(F)F)=N\O,0.133